## Bond dissociation enthalpy by substituent (calculated, isolated molecules, 298.15 K, machine-learned potential, ±0.5 kcal/mol)

substituent,molecule,product,bond dissociation enthalpy (kcal/mol)
dihydroxyboryl,OB(O)C=C=CBr,OB(O)[C]=C=CBr + [H],84.3
4-methoxyphenyl,COc1ccc(C=C=CBr)cc1,COc1ccc([C]=C=CBr)cc1 + [H],85.2
allyl,C=CCC=C=CBr,C=CC[C]=C=CBr + [H],87.0
H,C=C=CBr,[CH]=C=CBr + [H],89.2
bromo,BrC=C=CBr,Br[C]=C=CBr + [H],93.2